Molecules relaxed and distorted: calculated positions (Å); atoms in the order of the SMILES, hydrogens last

O=C(Cc1ccncc1)[C@H](O)C(F)(F)F:

0.417 eV higher:
O1: at (2.339, 1.117, 0.920)
C2: at (1.324, 0.907, 0.258)
C3: at (-0.073, 1.196, 0.757)
C4: at (-0.824, -0.055, 0.913)
C5: at (-0.514, -0.935, 1.942)
C6: at (-1.207, -2.098, 2.029)
N7: at (-2.298, -2.472, 1.234)
C8: at (-2.561, -1.580, 0.289)
C9: at (-1.894, -0.369, 0.093)
C10: at (1.473, 0.258, -1.141)
O11: at (2.839, -0.071, -1.371)
C12: at (1.117, 1.230, -2.265)
F13: at (1.643, 2.441, -2.106)
F14: at (-0.239, 1.408, -2.227)
F15: at (1.439, 0.803, -3.517)
H16: at (-0.548, 1.876, 0.057)
H17: at (0.096, 1.695, 1.654)
H18: at (0.328, -0.762, 2.605)
H19: at (-0.980, -2.820, 2.816)
H20: at (-3.391, -1.861, -0.357)
H21: at (-2.231, 0.281, -0.742)
H22: at (0.825, -0.576, -1.234)
H23: at (3.337, 0.339, -0.643)

Relaxed:
O1: at (2.334, 1.111, 0.880)
C2: at (1.335, 0.920, 0.226)
C3: at (-0.047, 1.225, 0.749)
C4: at (-0.837, -0.050, 0.921)
C5: at (-0.503, -0.953, 1.926)
C6: at (-1.235, -2.127, 2.046)
N7: at (-2.254, -2.453, 1.246)
C8: at (-2.563, -1.583, 0.283)
C9: at (-1.892, -0.382, 0.079)
C10: at (1.509, 0.283, -1.163)
O11: at (2.834, -0.078, -1.358)
C12: at (1.082, 1.249, -2.265)
F13: at (1.664, 2.442, -2.126)
F14: at (-0.247, 1.444, -2.240)
F15: at (1.392, 0.776, -3.464)
H16: at (-0.561, 1.893, 0.061)
H17: at (0.083, 1.729, 1.705)
H18: at (0.310, -0.746, 2.609)
H19: at (-0.995, -2.841, 2.824)
H20: at (-3.390, -1.858, -0.358)
H21: at (-2.194, 0.280, -0.721)
H22: at (0.854, -0.589, -1.242)
H23: at (3.324, 0.310, -0.619)

C=C/C=N/Cc1ccncc1:

1.504 eV higher:
C1: at (-2.307, 3.777, -0.431)
C2: at (-2.020, 2.487, -0.785)
C3: at (-0.774, 1.893, -0.584)
N4: at (-0.574, 0.631, -0.973)
C5: at (0.865, 0.206, -0.720)
C6: at (0.890, -1.061, 0.025)
C7: at (-0.138, -2.021, -0.093)
C8: at (0.007, -3.230, 0.707)
N9: at (0.904, -3.456, 1.468)
C10: at (1.951, -2.518, 1.609)
C11: at (1.879, -1.316, 0.920)
H12: at (-3.258, 4.179, -0.540)
H13: at (-1.566, 4.355, -0.015)
H14: at (-2.841, 1.807, -1.233)
H15: at (0.094, 2.529, -0.250)
H16: at (1.494, 0.942, -0.290)
H17: at (1.270, -0.030, -1.761)
H18: at (-0.925, -1.816, -0.698)
H19: at (-0.817, -3.890, 0.552)
H20: at (2.731, -2.744, 2.300)
H21: at (2.752, -0.633, 1.114)

Relaxed:
C1: at (-2.313, 3.725, -0.424)
C2: at (-2.051, 2.466, -0.787)
C3: at (-0.724, 1.883, -0.639)
N4: at (-0.484, 0.682, -0.987)
C5: at (0.872, 0.206, -0.793)
C6: at (0.899, -1.065, 0.016)
C7: at (-0.105, -2.023, -0.093)
C8: at (-0.005, -3.187, 0.656)
N9: at (1.004, -3.458, 1.490)
C10: at (1.958, -2.531, 1.590)
C11: at (1.950, -1.334, 0.885)
H12: at (-3.298, 4.152, -0.534)
H13: at (-1.540, 4.357, -0.007)
H14: at (-2.814, 1.825, -1.205)
H15: at (0.053, 2.528, -0.211)
H16: at (1.515, 0.957, -0.318)
H17: at (1.289, -0.008, -1.781)
H18: at (-0.952, -1.854, -0.741)
H19: at (-0.776, -3.944, 0.587)
H20: at (2.768, -2.754, 2.273)
H21: at (2.753, -0.621, 1.022)

N#Cc1ccc([C@H]2C(=O)OC[C@@H]2CCl)cc1:

Relaxed:
N1: at (-5.085, 2.672, 0.916)
C2: at (-4.131, 2.047, 0.715)
C3: at (-2.948, 1.275, 0.464)
C4: at (-2.311, 0.616, 1.514)
C5: at (-1.169, -0.131, 1.260)
C6: at (-0.652, -0.229, -0.031)
C7: at (0.619, -0.988, -0.257)
C8: at (0.726, -1.719, -1.588)
O9: at (-0.146, -2.223, -2.229)
O10: at (2.024, -1.737, -1.982)
C11: at (2.847, -1.049, -1.027)
C12: at (1.892, -0.139, -0.266)
C13: at (2.375, 0.343, 1.085)
Cl14: at (2.651, -0.996, 2.238)
C15: at (-1.300, 0.433, -1.075)
C16: at (-2.441, 1.181, -0.835)
H17: at (-2.713, 0.687, 2.514)
H18: at (-0.677, -0.651, 2.072)
H19: at (0.727, -1.755, 0.515)
H20: at (3.615, -0.513, -1.579)
H21: at (3.311, -1.782, -0.367)
H22: at (1.702, 0.755, -0.867)
H23: at (3.319, 0.875, 0.996)
H24: at (1.639, 0.998, 1.543)
H25: at (-0.926, 0.344, -2.086)
H26: at (-2.948, 1.686, -1.644)

4.378 eV higher:
N1: at (-5.048, 2.609, 0.891)
C2: at (-4.116, 2.107, 0.711)
C3: at (-2.883, 1.241, 0.524)
C4: at (-2.335, 0.591, 1.568)
C5: at (-1.222, -0.233, 1.391)
C6: at (-0.659, -0.272, 0.114)
C7: at (0.698, -0.980, -0.313)
C8: at (0.646, -1.794, -1.568)
O9: at (-0.119, -2.162, -2.228)
O10: at (2.004, -1.703, -2.042)
C11: at (2.788, -1.146, -1.075)
C12: at (1.863, -0.133, -0.249)
C13: at (2.404, 0.433, 1.079)
Cl14: at (2.593, -1.085, 2.198)
C15: at (-1.320, 0.492, -1.084)
C16: at (-2.345, 1.214, -0.769)
H17: at (-2.604, 0.615, 2.612)
H18: at (-0.649, -0.660, 2.095)
H19: at (0.573, -1.761, 0.579)
H20: at (3.633, -0.499, -1.503)
H21: at (3.399, -1.909, -0.327)
H22: at (1.734, 0.696, -0.858)
H23: at (3.331, 0.882, 1.006)
H24: at (1.658, 1.031, 1.561)
H25: at (-0.952, 0.309, -2.134)
H26: at (-2.878, 1.537, -1.687)